## Conformers, computed (gas phase, atoms numbered as in the SMILES, hydrogens last, machine-learned potential, ±0.1 kcal/mol)

### C#C[C@H]1[C@@H]2CC[C@H](OC)[C@H]2N(COc2cccnc2)[C@@H]1O

conformer	shape	ΔE (kcal/mol)
1	C6-C7-O8-C9 70°; C10-N11-C12-O13 -179°; N11-C12-O13-C14 -73°; C12-O13-C14-C15 3°; N11-C20-O21-H41 78°	0.00
2	C6-C7-O8-C9 71°; C10-N11-C12-O13 176°; N11-C12-O13-C14 -72°; C12-O13-C14-C15 -1°; N11-C20-O21-H41 79°	0.03
3	C6-C7-O8-C9 72°; C10-N11-C12-O13 -61°; N11-C12-O13-C14 152°; C12-O13-C14-C15 116°; N11-C20-O21-H41 -46°	0.05
4	C6-C7-O8-C9 74°; C10-N11-C12-O13 67°; N11-C12-O13-C14 -177°; C12-O13-C14-C15 -2°; N11-C20-O21-H41 -44°	0.98
5	C6-C7-O8-C9 -70°; C10-N11-C12-O13 -60°; N11-C12-O13-C14 175°; C12-O13-C14-C15 -176°; N11-C20-O21-H41 -47°	1.69

### C#C[C@H]1[C@H]2CCC[C@H](N(C)c3cnc4ccccc4c3)[C@H]12

conformer	shape	ΔE (kcal/mol)
1	C7-C8-N9-C10 50°; C8-N9-C11-C12 167°; C3 on C4 equatorial; N9 on C8 axial; C3 on C21 equatorial	0.00
2	C7-C8-N9-C10 18°; C8-N9-C11-C12 -164°; C3 on C4 equatorial; N9 on C8 axial; C3 on C21 equatorial	0.95
3	C7-C8-N9-C10 57°; C8-N9-C11-C12 165°	1.57
4	C7-C8-N9-C10 49°; C8-N9-C11-C12 -13°; C3 on C4 equatorial; N9 on C8 axial; C3 on C21 equatorial	1.75
5	C7-C8-N9-C10 178°; C8-N9-C11-C12 -154°	2.77

### C#C[C@H]1[C@H]2CCC[C@@H](N(C)c3cnc4ccccc4c3)[C@H]12

conformer	shape	ΔE (kcal/mol)
1	C7-C8-N9-C10 66°; C8-N9-C11-C12 56°	0.00
2	C7-C8-N9-C10 62°; C8-N9-C11-C12 167°	0.45
3	C7-C8-N9-C10 -69°; C8-N9-C11-C12 -157°	1.03
4	C7-C8-N9-C10 168°; C8-N9-C11-C12 -15°	1.03

### C#C[C@H]1[C@@H]2CCC[C@@H](N(C)c3cnc4ccccc4c3)[C@H]12

conformer	shape	ΔE (kcal/mol)
1	C7-C8-N9-C10 58°; C8-N9-C11-C12 169°	0.00
2	C7-C8-N9-C10 59°; C8-N9-C11-C12 -52°	0.25
3	C7-C8-N9-C10 -46°; C8-N9-C11-C12 -167°	0.45
4	C7-C8-N9-C10 -94°; C8-N9-C11-C12 33°	1.02
5	C7-C8-N9-C10 -89°; C8-N9-C11-C12 -161°	1.56